## Conformers, calculated (gas phase, atoms numbered as in the SMILES, hydrogens last, machine-learned potential, ±0.1 kcal/mol)

### CN[C@]12C[C@@H](NC3(N(C)C)CCCC3)CC[C@H]1CCO2

conformer	shape	ΔE (kcal/mol)
1	C1-N2-C3-C4 -55°; C4-C5-N6-C7 -102°; C5-N6-C7-N8 53°; N6-C7-N8-C9 74°; N2 on C3 axial; O20 on C3 equatorial; N6 on C5 equatorial; C18 on C17 axial	0.00
2	C1-N2-C3-C4 -59°; C4-C5-N6-C7 -159°; C5-N6-C7-N8 162°; N6-C7-N8-C9 55°; N2 on C3 axial; O20 on C3 equatorial; N6 on C5 equatorial; C18 on C17 axial	3.40
3	C1-N2-C3-C4 -62°; C4-C5-N6-C7 -59°; C5-N6-C7-N8 -165°; N6-C7-N8-C9 179°; N2 on C3 axial; O20 on C3 equatorial; N6 on C5 equatorial; C18 on C17 axial	5.00
4	C1-N2-C3-C4 -72°; C4-C5-N6-C7 -83°; C5-N6-C7-N8 -50°; N6-C7-N8-C9 -44°	5.20
5	C1-N2-C3-C4 -64°; C4-C5-N6-C7 -97°; C5-N6-C7-N8 68°; N6-C7-N8-C9 65°	5.29

### CN[C@]12C[C@@H](NC3(N(C)C)CCCC3)CC[C@@H]1CCO2

conformer	shape	ΔE (kcal/mol)
1	C1-N2-C3-C4 -54°; C4-C5-N6-C7 -110°; C5-N6-C7-N8 53°; N6-C7-N8-C9 74°; N2 on C3 axial; O20 on C3 equatorial; N6 on C5 equatorial; C18 on C17 equatorial	0.00
2	C1-N2-C3-C4 -64°; C4-C5-N6-C7 -167°; C5-N6-C7-N8 -85°; N6-C7-N8-C9 -64°; N2 on C3 axial; O20 on C3 equatorial; N6 on C5 equatorial; C18 on C17 equatorial	0.54
3	C1-N2-C3-C4 -71°; C4-C5-N6-C7 -74°; C5-N6-C7-N8 -145°; N6-C7-N8-C9 -55°; N2 on C3 axial; O20 on C3 equatorial; N6 on C5 equatorial; C18 on C17 equatorial	1.95
4	C1-N2-C3-C4 -68°; C4-C5-N6-C7 -73°; C5-N6-C7-N8 -47°; N6-C7-N8-C9 -52°; N2 on C3 axial; O20 on C3 equatorial; N6 on C5 equatorial; C18 on C17 equatorial	3.00
5	C1-N2-C3-C4 -62°; C4-C5-N6-C7 -71°; C5-N6-C7-N8 -149°; N6-C7-N8-C9 -53°; N2 on C3 axial; O20 on C3 equatorial; N6 on C5 equatorial; C18 on C17 equatorial	3.18

### CN[C@]12C[C@H](NN)COC[C@H]1C[C@@H](C(N)=O)N[C@H]2F

conformer	shape	ΔE (kcal/mol)
1	C1-N2-C3-C4 -54°; C4-C5-N6-N7 59°; C5-N6-N7-H28 -92°; C12-C13-C14-N15 131°; C13-C14-N15-H38 -28°; N2 on C3 axial; C4 on C3 equatorial; C10 on C11 axial; C14 on C13 axial; F19 on C18 axial	0.00
2	C1-N2-C3-C4 -52°; C4-C5-N6-N7 66°; C5-N6-N7-H28 147°; C12-C13-C14-N15 104°; C13-C14-N15-H38 -173°	0.55
3	C1-N2-C3-C4 -51°; C4-C5-N6-N7 -64°; C5-N6-N7-H28 149°; C12-C13-C14-N15 104°; C13-C14-N15-H38 -174°	0.93
4	C1-N2-C3-C4 -48°; C4-C5-N6-N7 -64°; C5-N6-N7-H28 -94°; C12-C13-C14-N15 132°; C13-C14-N15-H38 -27°; N2 on C3 axial; C4 on C3 equatorial; C10 on C11 axial; C14 on C13 axial; F19 on C18 axial	1.29
5	C1-N2-C3-C4 71°; C4-C5-N6-N7 -47°; C5-N6-N7-H28 -88°; C12-C13-C14-N15 104°; C13-C14-N15-H38 -3°	1.48